Calculated conformers of C=C[C@H](CCl)SC#N (isolated molecules, atoms numbered as in the SMILES, hydrogens last, machine-learned potential, ±0.4 kJ/mol)

{"conformer": "1", "shape": "C1-C2-C3-C4 -123°; C2-C3-C4-Cl5 64°; C2-C3-S6-C7 62°", "relative_energy_kj_per_mol": 0.0}
{"conformer": "2", "shape": "C1-C2-C3-C4 -131°; C2-C3-C4-Cl5 67°; C2-C3-S6-C7 180°", "relative_energy_kj_per_mol": 0.1}
{"conformer": "3", "shape": "C1-C2-C3-C4 13°; C2-C3-C4-Cl5 67°; C2-C3-S6-C7 63°", "relative_energy_kj_per_mol": 1.3}
{"conformer": "4", "shape": "C1-C2-C3-C4 16°; C2-C3-C4-Cl5 171°; C2-C3-S6-C7 63°", "relative_energy_kj_per_mol": 1.8}
{"conformer": "5", "shape": "C1-C2-C3-C4 10°; C2-C3-C4-Cl5 69°; C2-C3-S6-C7 -166°", "relative_energy_kj_per_mol": 2.2}